Tautomeric equilibria (calculated, gas phase, 298.15 K, machine-learned potential, ±1.7 kJ/mol)

tautomer A: tautomer B | ΔH (A to B) (kJ/mol) | ΔG (A to B) (kJ/mol) | B at equilibrium (%)
C=C(O)CC(O)=NCC: CCNC(=O)CC(C)=O | -111 | -114 | >99
CCNC(=O)C=C(C)O: CCNC(=O)CC(C)=O | 5 | 2 | 29
CCN=C(O)C=C(C)O: CCNC(=O)CC(C)=O | -56 | -60 | >99
C=C(O)CC(=O)NCC: CCNC(=O)CC(C)=O | -42 | -46 | >99
CCN=C(O)CC(F)(F)F: CCNC(=O)CC(F)(F)F | -60 | -61 | >99
CCNC(O)=CC(F)(F)F: CCNC(=O)CC(F)(F)F | -84 | -85 | >99
CCN=C(O)CC1CC1: CCNC(=O)CC1CC1 | -62 | -63 | >99
CCNC(O)=CC1CC1: CCNC(=O)CC1CC1 | -95 | -96 | >99
CCNC(O)=CCO: CCNC(=O)CCO | -97 | -98 | >99
CCN=C(O)CCO: CCNC(=O)CCO | -61 | -62 | >99
CCNC(O)=CCc1ccccc1: CCNC(=O)CCc1ccccc1 | -107 | -106 | >99
CCN=C(O)CCc1ccccc1: CCNC(=O)CCc1ccccc1 | -63 | -62 | >99
CCN=C(O)CN=[N+]=[N-]: CCNC(=O)CN=[N+]=[N-] | -66 | -67 | >99
CCNC(O)=CN=[N+]=[N-]: CCNC(=O)CN=[N+]=[N-] | -92 | -93 | >99
CCNC(O)C=O: CCNC(=O)CO | -80 | -81 | >99
CCN=C(O)CO: CCNC(=O)CO | -65 | -66 | >99
CCNC(O)=CO: CCNC(=O)CO | -107 | -110 | >99
CCN=C(O)CP(=O)(O)O: CCNC(=O)CP(=O)(O)O | -62 | -61 | >99
CCNC(O)=CP(=O)(O)O: CCNC(=O)CP(=O)(O)O | -65 | -64 | >99